**Proton affinities, computed (gas phase, 298.15 K, machine-learned potential, ±2 kJ/mol)**

**CC(=O)CCCC1CC1**

ion formed,atom,proton affinity (kJ/mol)
CC(=[OH+])CCCC1CC1,O,852.0

**CC(=O)CCCCC(=O)O**

ion formed,atom,proton affinity (kJ/mol)
CC(=O)CCCCC(O)=[OH+],O,881.8
CC(=[OH+])CCCCC(=O)O,O,872.4

**CC(=O)CCCCCl**

ion formed,atom,proton affinity (kJ/mol)
CC(=[OH+])CCCCCl,O,857.9